## Calculated vibrations (gas phase, harmonic)

### CS(=O)(=O)[C@@H]1C[C@H](C=O)C(=O)O1, C6H8O5S

Vibrational wavenumbers, cm⁻¹: 55, 74, 78, 107, 159, 189, 212, 241, 282, 313, 329, 374, 462, 504, 514, 600, 636, 694, 709, 778, 791, 833, 895, 946, 975, 976, 1001, 1061, 1084, 1115, 1154, 1184, 1196, 1240, 1293, 1303, 1329, 1352, 1355, 1382, 1405, 1458, 1465, 1506, 1788, 1869, 2989, 3064, 3068, 3089, 3125, 3144, 3170, 3183
Zero-point energy: 3.974 eV
Entropy at 298.15 K (vibrations below 60 cm^-1 counted as 60): 448.4 J/(mol K)
Rotational constants (GHz): 1.269, 0.771, 0.614

### CS(=O)(=O)[C@@H]1C[C@H](CN)C(=O)O1, C6H11NO4S

Vibrational wavenumbers, cm⁻¹: 49, 66, 73, 114, 171, 188, 206, 235, 264, 278, 317, 339, 360, 487, 507, 526, 539, 610, 677, 735, 755, 787, 804, 866, 878, 955, 975, 987, 990, 1020, 1070, 1112, 1148, 1156, 1182, 1193, 1233, 1276, 1306, 1330, 1335, 1351, 1356, 1380, 1401, 1410, 1458, 1464, 1493, 1502, 1675, 1863, 3051, 3060, 3064, 3080, 3098, 3110, 3146, 3170, 3184, 3510, 3593
Zero-point energy: 4.991 eV
Entropy at 298.15 K (vibrations below 60 cm^-1 counted as 60): 458.6 J/(mol K)
Rotational constants (GHz): 1.448, 0.624, 0.565

### CS(=O)(=O)[C@@H]1C[C@@H](CN)OC1=O, C6H11NO4S

Vibrational wavenumbers, cm⁻¹: 52, 62, 82, 140, 158, 182, 201, 240, 253, 280, 318, 336, 356, 477, 493, 536, 600, 621, 660, 696, 776, 801, 852, 862, 918, 958, 972, 984, 994, 1036, 1045, 1095, 1133, 1177, 1196, 1206, 1235, 1246, 1277, 1320, 1341, 1359, 1376, 1390, 1418, 1433, 1456, 1463, 1499, 1506, 1659, 1830, 3016, 3065, 3082, 3086, 3097, 3125, 3145, 3170, 3187, 3519, 3606
Zero-point energy: 5.000 eV
Entropy at 298.15 K (vibrations below 60 cm^-1 counted as 60): 457.5 J/(mol K)
Rotational constants (GHz): 1.621, 0.584, 0.503

### CS(=O)(=O)[C@@H]1C[C@H](CN)OC1=O, C6H11NO4S

Vibrational wavenumbers, cm⁻¹: 51, 63, 90, 128, 167, 177, 196, 224, 271, 279, 285, 353, 405, 454, 486, 492, 549, 609, 671, 734, 760, 792, 846, 869, 914, 955, 984, 988, 1024, 1053, 1071, 1099, 1135, 1178, 1196, 1210, 1220, 1242, 1284, 1326, 1338, 1358, 1365, 1377, 1406, 1455, 1456, 1466, 1505, 1512, 1662, 1828, 3020, 3064, 3076, 3083, 3107, 3114, 3139, 3169, 3187, 3510, 3596
Zero-point energy: 4.998 eV
Entropy at 298.15 K (vibrations below 60 cm^-1 counted as 60): 458.1 J/(mol K)
Rotational constants (GHz): 1.400, 0.629, 0.544

### CS(=O)(=O)[C@@H]1C[C@@H](Cl)C(=O)O1, C5H7ClO4S

Vibrational wavenumbers, cm⁻¹: 54, 66, 88, 174, 184, 209, 237, 243, 317, 360, 368, 469, 510, 532, 547, 681, 713, 768, 783, 793, 912, 968, 975, 988, 1000, 1055, 1107, 1144, 1180, 1202, 1254, 1290, 1307, 1332, 1353, 1356, 1382, 1458, 1464, 1496, 1889, 3064, 3089, 3121, 3128, 3153, 3170, 3184
Zero-point energy: 3.479 eV
Entropy at 298.15 K (vibrations below 60 cm^-1 counted as 60): 434.4 J/(mol K)
Rotational constants (GHz): 1.770, 0.552, 0.483

### CS(=O)(=O)[C@@H]1C[C@H](Cl)OC1=O, C5H7ClO4S

Vibrational wavenumbers, cm⁻¹: 43, 53, 83, 155, 175, 196, 275, 279, 322, 356, 375, 481, 492, 539, 598, 681, 691, 767, 779, 796, 910, 962, 977, 987, 1014, 1069, 1107, 1170, 1184, 1202, 1236, 1280, 1320, 1338, 1359, 1381, 1388, 1456, 1464, 1494, 1851, 3065, 3094, 3114, 3148, 3157, 3170, 3188
Zero-point energy: 3.485 eV
Entropy at 298.15 K (vibrations below 60 cm^-1 counted as 60): 434.2 J/(mol K)
Rotational constants (GHz): 1.344, 0.702, 0.576